# Reaction energies, calculated (isolated molecules, 298.15 K, from a machine-learned potential, ±1.9 kJ/mol)

reaction: type | ΔH (kJ/mol)
NC(O)CC=O + C → C=O + CCC(N)O: exchange of groups with methane | 52.6
NC(O)CC=O + CO → COC(O)CC(N)O: addition of methanol to the carbonyl group | -48.0
NC(O)CC=O → NC=CC=O + O: loss of water | 9.4
NC(O)CC=O → NC(=O)CC=O + [H][H]: loss of hydrogen from the alcohol | 12.7